Computed conformers (isolated molecules, atoms numbered as in the SMILES, hydrogens last, machine-learned potential, ±0.004 eV)

COc1ccc(/C=C/N(C)CB(O)O)cc1

conformer  shape                                                                                           ΔE (eV)
1          C1-O2-C3-C4 180°; C5-C6-C7-C8 9°; C7-C8-N9-C10 -10°; C8-N9-C11-B12 -148°; N9-C11-B12-O13 -163°  0.000
2          C1-O2-C3-C4 -180°; C5-C6-C7-C8 -160°; C7-C8-N9-C10 -4°; C8-N9-C11-B12 70°; N9-C11-B12-O13 -24°  0.010
3          C1-O2-C3-C4 -180°; C5-C6-C7-C8 158°; C7-C8-N9-C10 154°; C8-N9-C11-B12 72°; N9-C11-B12-O13 -25°  0.014
4          C1-O2-C3-C4 0°; C5-C6-C7-C8 161°; C7-C8-N9-C10 6°; C8-N9-C11-B12 -78°; N9-C11-B12-O13 178°      0.260

COc1ccc(/C=C\N(C)CB(O)O)cc1

conformer  shape                                                                                            ΔE (eV)
1          C1-O2-C3-C4 -180°; C5-C6-C7-C8 165°; C7-C8-N9-C10 -64°; C8-N9-C11-B12 -70°; N9-C11-B12-O13 -15°  0.000
2          C1-O2-C3-C4 1°; C5-C6-C7-C8 24°; C7-C8-N9-C10 59°; C8-N9-C11-B12 154°; N9-C11-B12-O13 -21°       0.023
3          C1-O2-C3-C4 179°; C5-C6-C7-C8 144°; C7-C8-N9-C10 176°; C8-N9-C11-B12 149°; N9-C11-B12-O13 85°    0.099

CC(=O)NC[C@@H](C=O)C(=O)NCC(F)(F)F

conformer  shape                                                                                                                         ΔE (eV)
1          C1-C2-N4-C5 176°; C2-N4-C5-C6 103°; N4-C5-C6-C7 -66°; C5-C6-C7-O8 174°; C5-C6-C9-O10 8°; hydrogen bond N11-H···O8 2.02 Å      0.000
2          C1-C2-N4-C5 -176°; C2-N4-C5-C6 77°; N4-C5-C6-C7 -80°; C5-C6-C7-O8 148°; C5-C6-C9-O10 26°; hydrogen bond N11-H···O8 1.89 Å     0.006
3          C1-C2-N4-C5 -172°; C2-N4-C5-C6 -59°; N4-C5-C6-C7 -165°; C5-C6-C7-O8 -11°; C5-C6-C9-O10 -81°; hydrogen bond N11-H···O3 2.21 Å  0.040
4          C1-C2-N4-C5 -177°; C2-N4-C5-C6 76°; N4-C5-C6-C7 72°; C5-C6-C7-O8 -11°; C5-C6-C9-O10 -98°                                      0.112

CN[C@@H]1CCC[C@H](C)[C@@H]1Cn1ncnc1Oc1cnccn1

conformer  shape                                                                                                                                                              ΔE (eV)
1          C1-N2-C3-C4 -172°; C7-C9-C10-N11 151°; C9-C10-N11-N12 108°; N14-C15-O16-C17 99°; C15-O16-C17-C18 -172°; N2 on C3 equatorial; C8 on C7 equatorial; C10 on C9 axial  0.000
2          C1-N2-C3-C4 -173°; C7-C9-C10-N11 152°; C9-C10-N11-N12 106°; N14-C15-O16-C17 4°; C15-O16-C17-C18 25°; N2 on C3 equatorial; C8 on C7 equatorial; C10 on C9 axial     0.048
3          C1-N2-C3-C4 -72°; C7-C9-C10-N11 56°; C9-C10-N11-N12 58°; N14-C15-O16-C17 94°; C15-O16-C17-C18 -170°; N2 on C3 axial; C8 on C7 axial; C10 on C9 equatorial          0.076
4          C1-N2-C3-C4 -70°; C7-C9-C10-N11 57°; C9-C10-N11-N12 58°; N14-C15-O16-C17 18°; C15-O16-C17-C18 39°; N2 on C3 axial; C8 on C7 axial; C10 on C9 equatorial            0.113
5          C1-N2-C3-C4 -71°; C7-C9-C10-N11 58°; C9-C10-N11-N12 -100°; N14-C15-O16-C17 -15°; C15-O16-C17-C18 -21°; N2 on C3 axial; C8 on C7 axial; C10 on C9 equatorial        0.134

CN[C@@H]1CCC[C@H](C)[C@H]1Cn1ncnc1Oc1cnccn1

conformer  shape                                                                                                                                                                                                   ΔE (eV)
1          C1-N2-C3-C4 -62°; C7-C9-C10-N11 -152°; C9-C10-N11-N12 60°; N14-C15-O16-C17 -53°; C15-O16-C17-C18 24°; N2 on C3 equatorial; C8 on C7 equatorial; C10 on C9 equatorial                                    0.000
2          C1-N2-C3-C4 54°; C7-C9-C10-N11 -148°; C9-C10-N11-N12 58°; N14-C15-O16-C17 96°; C15-O16-C17-C18 -169°; N2 on C3 equatorial; C8 on C7 equatorial; C10 on C9 equatorial                                    0.071
3          C1-N2-C3-C4 -76°; C7-C9-C10-N11 -100°; C9-C10-N11-N12 114°; N14-C15-O16-C17 -75°; C15-O16-C17-C18 164°; N2 on C3 equatorial; C8 on C7 equatorial; C10 on C9 equatorial                                  0.076
4          C1-N2-C3-C4 -65°; C7-C9-C10-N11 -145°; C9-C10-N11-N12 -108°; N14-C15-O16-C17 20°; C15-O16-C17-C18 29°; N2 on C3 equatorial; C8 on C7 equatorial; C10 on C9 equatorial; hydrogen bond N2-H···N12 2.17 Å  0.100
5          C1-N2-C3-C4 -64°; C7-C9-C10-N11 -154°; C9-C10-N11-N12 47°; N14-C15-O16-C17 -72°; C15-O16-C17-C18 155°; N2 on C3 equatorial; C8 on C7 equatorial; C10 on C9 equatorial                                   0.108

CS[C@@H]1C[C@@H](CCCc2cc[nH]n2)N(C(=O)OC(C)(C)C)CS1

conformer  shape                                                                                        ΔE (eV)
1          C1-S2-C3-C4 -170°; C4-C5-C6-C7 -178°; C5-C6-C7-C8 63°; C6-C7-C8-C9 180°; C7-C8-C9-C10 -69°   0.000
2          C1-S2-C3-C4 56°; C4-C5-C6-C7 -65°; C5-C6-C7-C8 171°; C6-C7-C8-C9 -68°; C7-C8-C9-C10 162°     0.018
3          C1-S2-C3-C4 -175°; C4-C5-C6-C7 -166°; C5-C6-C7-C8 -69°; C6-C7-C8-C9 -51°; C7-C8-C9-C10 127°  0.057
4          C1-S2-C3-C4 55°; C4-C5-C6-C7 -57°; C5-C6-C7-C8 -57°; C6-C7-C8-C9 -175°; C7-C8-C9-C10 75°     0.120
5          C1-S2-C3-C4 -70°; C4-C5-C6-C7 -60°; C5-C6-C7-C8 172°; C6-C7-C8-C9 -66°; C7-C8-C9-C10 145°    0.121